Calculated bonds broken and formed (isolated molecules, 298.15 K, bond dissociation enthalpies in kJ/mol, ±2 kJ/mol)

COC(=O)c1ccc(F)[nH]1 + OO (hydrogen peroxide) -> COC(=O)O + Oc1ccc(F)[nH]1; broken C-C in COC(=O)c1ccc(F)[nH]1 499, O-O in OO (hydrogen peroxide) 210; formed C-O in COC(=O)O 468, C-O in Oc1ccc(F)[nH]1 482; ΔH 709 - 950 = -241 kJ/mol

COC(=O)c1ccc(OC(C)=O)[nH]1 + ClCl (chlorine) -> Cl (hydrogen chloride) + COC(=O)c1ccc(OC(=O)CCl)[nH]1; broken H-C in COC(=O)c1ccc(OC(C)=O)[nH]1 410, Cl-Cl in ClCl (chlorine) 242; formed H-Cl in Cl (hydrogen chloride) 431, C-Cl in COC(=O)c1ccc(OC(=O)CCl)[nH]1 313; ΔH 652 - 744 = -92 kJ/mol

COc1ccc(-c2ccccc2)[nH]1 + CCl (chloromethane) -> COC (dimethyl ether) + Clc1ccc(-c2ccccc2)[nH]1; broken O-C in COc1ccc(-c2ccccc2)[nH]1 449, C-Cl in CCl (chloromethane) 350; formed O-C in COC (dimethyl ether) 349, C-Cl in Clc1ccc(-c2ccccc2)[nH]1 426; ΔH 799 - 775 = 24 kJ/mol

COc1ccc(OC(C)=O)[nH]1 + CCl (chloromethane) -> C (methane) + COc1ccc(OC(=O)CCl)[nH]1; broken H-C in COc1ccc(OC(C)=O)[nH]1 408, C-Cl in CCl (chloromethane) 350; formed H-C in C (methane) 438, C-Cl in COc1ccc(OC(=O)CCl)[nH]1 313; ΔH 758 - 751 = 7 kJ/mol

CS(=O)(=O)c1ccc(C#N)[nH]1 + F (hydrogen fluoride) -> CS(=O)(=O)c1ccc(F)[nH]1 + C#N (hydrogen cyanide); broken C-C in CS(=O)(=O)c1ccc(C#N)[nH]1 580, F-H in F (hydrogen fluoride) 570; formed C-F in CS(=O)(=O)c1ccc(F)[nH]1 539, C-H in C#N (hydrogen cyanide) 528; ΔH 1150 - 1067 = 83 kJ/mol